## Calculated conformers of C=C(N1CCCN[C@H]1C(=O)C[C@@H]1CC[C@H](C)CC1)P(C)C (isolated molecules, atoms numbered as in the SMILES, hydrogens last, ±0.1 kcal/mol)

conformer,shape,ΔE (kcal/mol)
1,C1-C2-N3-C4 60°; N7-C8-C9-O10 -27°; C8-C9-C11-C12 -180°; C9-C11-C12-C13 -163°; C1-C2-P19-C20 -93°; C11 on C12 axial; C16 on C15 equatorial,0.00
2,C1-C2-N3-C4 57°; N7-C8-C9-O10 -30°; C8-C9-C11-C12 66°; C9-C11-C12-C13 -180°; C1-C2-P19-C20 -86°; C11 on C12 axial; C16 on C15 equatorial,1.01
3,C1-C2-N3-C4 -1°; N7-C8-C9-O10 -21°; C8-C9-C11-C12 171°; C9-C11-C12-C13 -70°; C1-C2-P19-C20 -78°; C11 on C12 equatorial; C16 on C15 axial,2.80
4,C1-C2-N3-C4 -8°; N7-C8-C9-O10 1°; C8-C9-C11-C12 -125°; C9-C11-C12-C13 -169°; C1-C2-P19-C20 -61°; C11 on C12 equatorial; C16 on C15 axial,4.31
5,C1-C2-N3-C4 -149°; N7-C8-C9-O10 -80°; C8-C9-C11-C12 169°; C9-C11-C12-C13 -72°; C1-C2-P19-C20 -12°,6.61